Calculated geometry (gas phase, Å, at the energy minimum)

CC(C)(Cl)/C=C\c1oc(F)nc1NS(=O)(=O)c1csnn1, C10H10ClFN4O3S2

Rotational constants (GHz): 0.340, 0.191, 0.189

31
C10H10ClFN4O3S2
H 2.32 -0.05 -0.87
F -2.39 2.41 -1.94
O 1.17 -2.45 -0.76
H 2.73 0.60 1.30
H 2.34 1.65 3.44
H 0.15 3.11 0.78
C 0.33 0.61 -1.16
H -0.05 3.30 2.53
H 1.56 3.42 1.80
N -3.50 -2.96 -1.40
C 1.74 0.81 0.92
C 1.37 1.15 3.34
S 0.31 -2.67 -1.87
N -2.38 -2.99 -2.01
C 1.52 0.46 -0.35
H -0.12 -1.47 -3.69
C 0.82 1.42 1.95
N -1.34 0.49 -2.68
Cl -0.81 0.59 1.89
O 0.50 -3.72 -2.80
C -1.31 -2.74 -1.20
H 0.70 1.54 4.10
C -1.46 1.50 -1.90
C 0.59 2.91 1.75
N 0.30 -1.28 -2.78
O -0.54 1.68 -0.97
C -1.63 -2.48 0.11
H 1.51 0.08 3.50
C -0.17 -0.10 -2.20
S -3.30 -2.60 0.24
H -0.95 -2.23 0.91

CC(C)(F)[C@H]1CC[C@H]2CSCC[C@H]2C1, C12H21FS

Rotational constants (GHz): 1.184, 0.348, 0.321

35
C12H21FS
H 0.77 3.40 1.80
H -0.34 -3.58 1.19
C 1.35 2.06 0.22
C -0.19 -1.46 0.85
H 1.31 -2.98 1.06
C 0.99 3.44 0.73
H -3.04 0.37 0.12
C 1.67 2.09 -1.26
C 0.79 -0.42 0.30
C 0.30 -2.89 0.64
C -2.05 0.19 0.56
H 1.02 -2.72 -1.41
C -1.06 1.24 0.05
C 0.33 1.00 0.63
H 0.78 2.35 -1.84
H 0.26 1.07 1.72
H -1.06 -0.93 -1.81
H -1.01 1.21 -1.04
F 2.56 1.71 0.87
H 2.43 2.84 -1.45
H 1.82 4.12 0.57
C 0.34 -3.33 -0.82
H 0.12 3.83 0.21
H -0.26 -1.30 1.93
H 0.67 -4.37 -0.90
H -2.73 -1.43 -1.55
H -1.42 2.23 0.32
H 0.89 -0.53 -0.78
C -1.60 -1.24 0.28
H 1.78 -0.60 0.73
H 2.04 1.13 -1.60
S -1.31 -3.30 -1.57
H -2.16 0.32 1.64
H -2.28 -1.92 0.80
C -1.70 -1.58 -1.20

CC(C)(F)[C@H]1CC[C@@H]2CSCC[C@@H]2C1, C12H21FS

Rotational constants (GHz): 1.441, 0.309, 0.284

35
C12H21FS
H 0.85 1.39 -2.00
C -1.12 -2.94 1.24
H -2.67 3.24 0.09
C 0.85 3.11 -0.70
H 2.47 -1.10 0.38
C 0.16 -2.56 0.54
C 0.70 1.60 -0.93
C 1.67 -0.63 -0.19
S -0.69 4.03 -0.92
C -1.63 3.24 0.43
H -0.38 1.81 1.46
H 1.57 3.55 -1.39
H 1.34 -3.17 -1.17
H 1.22 3.31 0.31
H -1.56 3.85 1.32
H -1.25 -2.36 2.15
H -2.01 1.26 1.17
H -0.41 -3.10 -1.47
H -1.98 -2.78 0.59
C 0.31 -1.05 0.37
H 1.77 1.21 0.90
H 2.78 1.19 -0.53
H 0.23 -0.64 1.39
C -0.71 1.10 -0.56
C -0.78 -0.43 -0.49
C 1.80 0.88 -0.15
H 1.76 -0.98 -1.22
C 0.36 -3.36 -0.74
H -1.38 1.42 -1.35
F 1.21 -2.95 1.41
H -0.68 -0.82 -1.51
H -1.77 -0.71 -0.14
C -1.18 1.80 0.72
H -1.09 -4.00 1.51
H 0.28 -4.42 -0.51

CC(C)(F)[N@]1C[C@H]1C(=O)Nc1ccncc1, C11H14FN3O

Rotational constants (GHz): 1.274, 0.241, 0.220

30
C11H14FN3O
C 1.59 -2.02 -1.88
H -1.80 -1.50 1.11
N -0.15 -1.63 -0.26
C -1.28 0.59 -0.69
C 1.08 -3.69 -0.05
N 0.17 4.83 1.94
F -0.36 -3.33 -1.86
N -0.41 1.01 0.27
C -1.53 -1.86 0.13
C -1.03 3.39 0.41
H 2.09 -2.79 -2.47
H 1.79 -3.23 0.64
H -1.80 3.29 -0.33
C 0.90 3.77 2.29
H 1.58 -4.48 -0.60
H -1.36 5.48 0.74
C -1.20 -0.89 -0.95
O -2.07 1.29 -1.29
H 1.66 3.94 3.04
H 1.13 -1.31 -2.56
H 2.32 -1.50 -1.27
H 1.36 1.68 2.09
H -1.46 -1.17 -1.96
H 0.22 0.29 0.61
C -0.25 2.30 0.79
C -0.77 4.62 1.02
H 0.27 -4.12 0.53
C 0.54 -2.66 -1.00
C 0.73 2.50 1.76
H -2.00 -2.78 -0.20

CC(C)(F)c1ccc(/C=N/O)c2cnncc12, C12H12FN3O

Rotational constants (GHz): 0.838, 0.306, 0.236

29
C12H12FN3O
C -0.40 -1.18 -1.62
C -0.53 0.82 3.16
C -0.70 -1.79 -2.91
H 0.21 2.51 1.11
H -0.90 0.96 -3.28
C 0.25 -0.29 1.02
O -1.12 -2.03 -5.05
C 0.19 -1.62 0.71
C -0.64 1.23 -2.27
C -0.04 0.65 -0.02
N -0.30 2.95 -0.78
N -0.62 2.52 -2.03
H -0.77 -2.88 -2.93
H -0.23 1.01 4.19
C 0.61 0.13 2.44
H -1.40 0.17 3.16
C 1.93 0.87 2.51
N -0.86 -1.14 -4.00
C -0.36 0.21 -1.32
H -1.21 -1.44 -5.80
F 0.83 -1.06 3.16
H 2.72 0.27 2.07
H 2.17 1.06 3.56
H -0.80 1.76 2.69
C -0.14 -2.06 -0.59
H -0.17 -3.13 -0.78
H 1.90 1.82 1.98
C -0.03 2.07 0.15
H 0.39 -2.36 1.47